Geometry (calculated, isolated molecules, Å, at the energy minimum):

29
C8H18N2O
H 0.9145 1.7740 2.3394
H -1.6003 0.3420 -0.2152
H -1.7325 1.1474 1.3521
C 0.2741 -1.7066 3.2304
C -0.7271 -0.7398 1.3646
C -1.0656 0.5785 0.7045
H -1.7662 0.3413 -3.0007
H 0.7964 -1.2294 -3.7172
H -0.2292 1.0784 -3.5076
H 2.0311 -0.3027 -1.7641
H 0.7489 -1.4556 4.1748
H -0.5872 -2.3545 3.4222
H 1.1901 3.0445 1.1215
H -1.6490 -1.3225 1.4922
C 0.1373 -1.5039 -2.8802
H -0.3997 2.8552 1.8533
C 0.4755 2.3146 1.4973
H 2.1253 1.2021 0.0283
N -0.0974 -0.3935 -1.9784
C 1.1436 0.8815 -0.2961
H -0.0500 -1.3134 0.7229
C -0.7972 0.6956 -2.6491
H 0.5942 -2.3284 -2.3363
H -0.8116 -1.8453 -3.2905
N 0.0778 1.4344 0.4087
C 1.0912 0.0441 -1.3477
H -0.9508 1.5153 -1.9500
O -0.1220 -0.5024 2.6191
H 0.9859 -2.2508 2.6019

Structure: COCCN(C)/C=C\N(C)C

25
C7H12F3NO2
F 0.1658 -2.2216 -4.7771
F -0.1664 -3.3223 -2.9573
F 1.8043 -2.6241 -3.4359
C 0.6183 -1.0358 -1.5709
O 0.2339 -1.1303 -2.9189
C -1.1879 -0.1681 1.4594
C -0.3477 -0.9493 -0.6487
C 0.5066 -2.3075 -3.5028
H -2.0830 1.7601 1.7709
H -1.2994 1.5679 0.1893
H -0.0092 3.5265 0.5183
H 1.7344 -1.6948 0.8615
H 1.1896 -0.7757 2.2747
H -1.0435 -0.3866 2.5174
C 1.1976 -0.8040 1.1889
H -0.7919 3.7784 2.0947
H 1.6805 -1.0081 -1.3956
H 1.7244 0.0838 0.8268
C 0.0343 3.2766 1.5822
H 0.9762 3.6252 1.9946
H -1.3780 -0.9646 -0.9827
H -2.1608 -0.5684 1.1663
O -0.0215 1.8815 1.7769
N -0.1658 -0.8725 0.7097
C -1.2108 1.3337 1.2582

Structure: COCCN(C)/C=C/OC(F)(F)F

25
C7H12F3NO2
C -0.4911 -0.2544 -1.0389
C 0.7944 -0.9645 -0.6687
H -3.0144 -0.6296 1.1702
C -2.2678 -1.0328 0.4894
F 1.8266 3.2751 -1.4308
F -0.3193 3.3117 -1.2656
H -1.0524 -0.8820 -1.7308
H 1.3209 -3.9216 0.5831
O 0.4800 -2.2558 -0.1912
C 1.6355 -2.9455 0.2261
H -1.7468 -1.8635 0.9677
H -2.7821 -1.4128 -0.3911
O 0.9166 2.0575 0.0971
C -0.0533 1.8751 1.0989
H -0.2467 0.6719 -1.5537
C 0.8195 3.2148 -0.5749
H 2.1424 -2.4106 1.0345
H 1.3353 -0.3990 0.0965
H -1.6346 0.9030 1.9297
H 0.0507 2.5207 1.9540
C -1.0085 0.9345 1.0476
H 2.3388 -3.0746 -0.6023
N -1.3648 0.0325 0.0847
F 0.8828 4.2822 0.2236
H 1.4385 -1.0324 -1.5548

Structure: COCCN(C)/C=C\OC(F)(F)F